## Tautomers, calculated (gas phase, 298.15 K, from a machine-learned potential, ±0.02 eV)

| tautomer A | tautomer B | ΔH (A to B) (eV) | ΔG (A to B) (eV) | B at equilibrium (%) |
| --- | --- | --- | --- | --- |
| Oc1cc(C(F)(F)F)ccn1 | O=c1cc(C(F)(F)F)cc[nH]1 | 0.028 | 0.021 | 30 |
| CC(=O)OCC(=O)CC(F)(F)F | C=C(O)OC=C(O)CC(F)(F)F | 1.452 | 1.461 | <1 |
| CC(=O)OCC(=O)CC(F)(F)F | CC(=O)OCC(O)=CC(F)(F)F | 0.365 | 0.384 | <1 |
| CC(=O)OCC(=O)CC(F)(F)F | C=C(O)OCC(=O)CC(F)(F)F | 1.146 | 1.170 | <1 |
| CC(=O)OCC(=O)CC(F)(F)F | CC(=O)OC=C(O)CC(F)(F)F | 0.337 | 0.320 | <1 |